Calculated forces (eV/Å, ±0.009) and positions (Å), distorted molecules. Atoms in the order of the SMILES, hydrogens last

C[C@H](C=O)/C=C\CCO:

Energy above the relaxed shape: 0.327 eV

{"atoms": ["C", "C", "C", "O", "C", "C", "C", "C", "O", "H", "H", "H", "H", "H", "H", "H", "H", "H", "H", "H", "H"],
 "forces": [[0.806, -1.523, 0.275], [0.446, 1.44, -0.635], [-0.877, -1.439, 0.379], [1.191, 0.869, 0.495], [-1.395, -1.623, 0.2], [-1.023, 1.962, 1.574], [-0.956, -0.953, -0.845], [1.236, 1.791, -1.016], [-0.628, -0.537, 1.024], [-0.06, 0.134, -0.068], [-0.372, 0.313, 0.417], [-0.512, 0.864, -0.347], [0.207, -0.102, -0.233], [-0.283, -0.167, -0.405], [0.961, -0.252, -0.743], [0.382, 0.0, -0.192], [0.765, 0.476, -0.124], [0.283, -0.38, 0.243], [-0.615, 0.095, 0.517], [-0.326, -0.526, 0.201], [0.769, -0.442, -0.716]],
 "positions": [[0.655, 1.599, 2.099], [0.217, 0.986, 0.767], [-0.472, 2.09, -0.087], [-1.456, 1.844, -0.769], [-0.634, -0.201, 0.929], [-0.496, -1.431, 0.341], [0.544, -1.789, -0.628], [0.006, -1.643, -2.053], [-0.175, -0.239, -2.41], [1.287, 2.474, 1.983], [-0.211, 1.817, 2.693], [1.248, 0.811, 2.64], [1.119, 0.744, 0.212], [-0.034, 3.103, 0.057], [-1.526, -0.042, 1.599], [-1.295, -2.138, 0.578], [1.422, -1.207, -0.488], [0.792, -2.835, -0.529], [0.771, -1.997, -2.781], [-0.926, -2.148, -2.232], [-0.866, 0.138, -1.809]]}

C/N=C(\COC)CC(C)=O:

Energy above the relaxed shape: 1.417 eV

{"atoms": ["C", "N", "C", "C", "O", "C", "C", "C", "C", "O", "H", "H", "H", "H", "H", "H", "H", "H", "H", "H", "H", "H", "H"],
 "forces": [[2.276, -1.777, 0.868], [1.542, -1.595, 0.276], [-1.496, 2.532, -3.774], [0.045, -1.58, 4.164], [-0.587, 0.915, 0.215], [1.875, -2.345, -4.739], [-2.641, -0.569, 2.201], [-0.673, -1.747, -0.259], [0.623, -6.011, 0.864], [0.892, 1.515, 0.145], [-0.076, 0.358, -0.274], [-0.703, 0.892, 0.362], [-1.328, 0.541, -1.161], [0.136, -0.458, -1.049], [0.324, 0.748, -0.552], [0.811, 0.913, 0.576], [-2.28, 0.177, 1.119], [-0.085, 0.501, 2.487], [2.036, 0.445, 0.033], [-0.12, 0.654, -0.314], [0.359, 1.789, 0.976], [-0.819, 0.188, -0.303], [-0.115, 3.915, -1.86]],
 "positions": [[-2.264, 1.113, 2.076], [-1.581, 1.576, 0.863], [-0.575, 0.829, 0.486], [-0.09, -0.432, 0.972], [1.202, -0.763, 0.518], [1.628, -1.963, 1.069], [0.116, 1.236, -0.882], [-0.038, 0.216, -1.955], [0.909, 0.389, -3.104], [-0.811, -0.746, -1.905], [-2.527, 0.038, 2.024], [-3.157, 1.644, 2.248], [-1.525, 1.108, 2.971], [-0.039, -0.263, 2.113], [-0.794, -1.304, 0.91], [0.987, -2.812, 0.637], [2.722, -2.116, 0.626], [1.652, -2.096, 2.09], [1.119, 1.386, -0.666], [-0.36, 2.149, -1.176], [0.683, -0.464, -3.856], [1.936, 0.181, -2.698], [0.921, 1.31, -3.468]]}

C[C@H](CS(C)(=O)=O)OC(=O)CC#N:

Energy above the relaxed shape: 6.891 eV

{"atoms": ["C", "C", "C", "S", "C", "O", "O", "O", "C", "O", "C", "C", "N", "H", "H", "H", "H", "H", "H", "H", "H", "H", "H", "H"],
 "forces": [[-1.167, -6.968, 0.58], [-4.084, 1.697, -5.234], [-4.126, -6.499, -0.897], [8.686, 8.681, 0.493], [-2.24, 0.417, -3.079], [0.194, -2.646, -0.424], [-3.972, 0.175, -1.055], [2.572, 0.064, -0.151], [-2.483, -3.266, 5.747], [1.848, -0.254, -3.969], [-3.079, 4.691, -4.666], [-4.038, 1.861, -6.391], [6.509, -2.126, 8.537], [-0.506, 2.8, -2.439], [1.35, 0.228, 0.886], [0.72, 2.751, 1.976], [-0.042, 1.632, 3.309], [2.321, -0.65, 0.804], [-0.424, 1.859, 0.911], [1.394, 0.569, 0.334], [0.965, -0.797, 2.963], [-1.514, -2.015, 0.476], [0.106, 0.644, -0.516], [1.012, -2.851, 1.805]],
 "positions": [[-2.362, -1.276, -0.218], [-1.095, -0.525, 0.049], [-1.123, 0.578, -1.26], [0.165, 1.493, -1.217], [0.157, 2.65, 0.241], [0.042, 2.598, -2.2], [1.542, 0.82, -1.023], [-0.016, -1.284, 0.038], [0.999, -0.748, 0.85], [0.649, -0.196, 1.927], [2.244, -1.719, 0.732], [2.969, -1.654, 1.899], [3.634, -1.92, 2.711], [-2.392, -2.161, 0.747], [-3.369, -0.825, -0.425], [-2.353, -2.167, -1.116], [-1.246, 0.092, 0.825], [-2.161, 1.062, -1.509], [-0.897, -0.254, -2.061], [-0.912, 3.002, 0.081], [0.035, 1.973, 0.999], [0.972, 3.466, 0.093], [1.912, -2.743, 0.523], [2.513, -0.946, -0.218]]}

O=C(O)COC(=O)OCC(F)F:

Energy above the relaxed shape: 3.519 eV

{"atoms": ["O", "C", "O", "C", "O", "C", "O", "O", "C", "C", "F", "F", "H", "H", "H", "H", "H", "H"],
 "forces": [[-0.784, 1.931, -2.741], [1.836, -2.216, 0.688], [0.887, 1.112, 1.211], [4.889, -2.75, 6.811], [-3.953, 0.37, -4.43], [-1.479, -5.818, -3.501], [3.342, 8.559, 7.587], [-6.226, -0.599, -6.326], [5.469, -2.227, -6.222], [0.044, -1.55, -1.785], [-1.543, 0.943, 2.119], [1.649, -1.804, 0.751], [-0.927, -1.05, 0.321], [0.144, 0.583, 0.831], [-0.5, 2.011, -1.266], [0.874, -0.046, 1.524], [-1.807, 1.87, 4.2], [-1.916, 0.683, 0.227]],
 "positions": [[2.374, -0.309, 0.02], [2.109, -0.818, 1.044], [3.101, -1.009, 1.924], [0.924, -1.639, 1.383], [-0.025, -1.682, 0.551], [-0.514, -0.441, 0.353], [-0.392, 0.54, 0.859], [-1.268, -0.492, -0.633], [-2.193, 0.716, -0.975], [-1.183, 1.748, -1.775], [-0.757, 1.156, -3.049], [-1.942, 2.89, -2.093], [3.818, -0.377, 1.646], [0.55, -1.319, 2.341], [1.297, -2.718, 1.711], [-2.93, 0.399, -1.775], [-2.495, 1.239, -0.204], [-0.134, 1.88, -1.357]]}